## Reaction thermochemistry (computed, isolated molecules, 298.15 K, machine-learned potential, ±3 kJ/mol)

reaction: type; ΔH (kJ/mol); ΔG (kJ/mol)
COC(=O)c1nccc(N)n1 + O[N+](=O)[O-] (nitric acid) -> COC(=O)c1nc(N)cc([N+](=O)[O-])n1 + O (water): nitration of the aromatic ring with nitric acid; -114; -109
COC(=O)c1nccc(N)n1 + ClCl (chlorine) -> COC(=O)c1ncc(Cl)c(N)n1 + Cl (hydrogen chloride): chlorination of the aromatic ring; -121; -120
COC(=O)c1nccc(N)n1 + O (water) -> CO (methanol) + Nc1ccnc(C(=O)O)n1: hydrolysis of the C(=O)-O bond; 6; 2
COC(=O)c1nccc(N)n1 + ClCl (chlorine) -> Nc1ccnc(C(=O)OCCl)n1 + Cl (hydrogen chloride): chlorination of a saturated carbon; -118; -115